# Computed conformers (gas phase, atoms numbered as in the SMILES, hydrogens last, from a machine-learned potential, ±0.004 eV)

## FC(F)(F)/C=C/[C@H]1C[C@@H]1c1ccncc1

| conformer | shape | relative energy (eV) |
| --- | --- | --- |
| 1 | F1-C2-C5-C6 -1°; C5-C6-C7-C8 13°; C8-C9-C10-C11 148° | 0.000 |
| 2 | F1-C2-C5-C6 -121°; C5-C6-C7-C8 145°; C8-C9-C10-C11 -123° | 0.010 |
| 3 | F1-C2-C5-C6 -119°; C5-C6-C7-C8 -82°; C8-C9-C10-C11 -157° | 0.067 |
| 4 | F1-C2-C5-C6 -2°; C5-C6-C7-C8 12°; C8-C9-C10-C11 -133° | 0.068 |
| 5 | F1-C2-C5-C6 -121°; C5-C6-C7-C8 -29°; C8-C9-C10-C11 -130° | 0.078 |

## FC(F)(F)/C=C\[C@H]1C[C@H]1c1ccncc1

| conformer | shape | relative energy (eV) |
| --- | --- | --- |
| 1 | F1-C2-C5-C6 -62°; C5-C6-C7-C8 150°; C8-C9-C10-C11 -32° | 0.000 |
| 2 | F1-C2-C5-C6 -65°; C5-C6-C7-C8 151°; C8-C9-C10-C11 -34° | 0.001 |
| 3 | F1-C2-C5-C6 0°; C5-C6-C7-C8 149°; C8-C9-C10-C11 -29° | 0.029 |

## FC(F)(F)/C=C\[C@H]1C[C@@H]1c1ccncc1

| conformer | shape | relative energy (eV) |
| --- | --- | --- |
| 1 | F1-C2-C5-C6 177°; C5-C6-C7-C8 152°; C8-C9-C10-C11 149° | 0.000 |
| 2 | F1-C2-C5-C6 -120°; C5-C6-C7-C8 151°; C8-C9-C10-C11 66° | 0.075 |
| 3 | F1-C2-C5-C6 -158°; C5-C6-C7-C8 -138°; C8-C9-C10-C11 -31° | 0.100 |

## N[C@H]1C[C@@H](Cl)C(=O)O1

| conformer | shape | relative energy (eV) |
| --- | --- | --- |
| 1 | H9-N1-C2-C3 -53° | 0.000 |
| 2 | H9-N1-C2-C3 180° | 0.014 |
| 3 | H9-N1-C2-C3 130° | 0.191 |
| 4 | H9-N1-C2-C3 179° | 0.203 |